Computed positions (Å) and forces (eV/Å, ±0.009), distorted molecules. Atoms in the order of the SMILES, hydrogens last

## CC#CC[C@H](F)C(=O)O

Energy above the relaxed shape: 0.211 eV

Positions:
C1 1.716 -2.050 -1.442
C2 1.312 -0.859 -0.699
C3 0.967 0.176 -0.146
C4 0.515 1.344 0.551
C5 -0.871 1.179 1.161
F6 -0.889 0.160 2.094
C7 -1.879 0.860 0.081
O8 -2.154 1.651 -0.802
O9 -2.487 -0.402 0.149
H10 2.393 -2.683 -0.804
H11 0.849 -2.650 -1.708
H12 2.224 -1.813 -2.351
H13 1.184 1.569 1.411
H14 0.491 2.188 -0.111
H15 -1.192 2.092 1.634
H16 -2.112 -0.819 0.909

Forces:
C1 0.291 -0.839 1.286
C2 -0.468 1.437 0.443
C3 0.717 -2.262 -1.068
C4 0.206 0.263 1.636
C5 -0.211 -0.323 -0.683
F6 0.241 0.002 0.233
C7 -1.669 -0.607 -1.621
O8 0.491 -1.217 1.401
O9 0.647 2.522 -0.860
H10 -0.631 0.564 -0.676
H11 -0.074 -0.026 0.092
H12 0.396 0.305 -0.489
H13 -0.231 -0.008 -0.638
H14 -0.048 0.547 -0.247
H15 -0.027 0.299 0.301
H16 0.369 -0.655 0.888

Bond to hydrogen, length, relaxed length, force on H away from its neighbour:
C1–H10 1.125 1.088 -1.080
C1–H11 1.087 1.088 0.051
C1–H12 1.068 1.088 0.672
C4–H13 1.113 1.090 -0.634
C4–H14 1.073 1.089 0.584
C5–H15 1.077 1.088 0.394
O9–H16 0.945 0.965 1.150

## C=C(Br)CO/C=C\OC(F)(F)F

Energy above the relaxed shape: 0.383 eV

Positions:
C1 -1.901 -1.416 0.926
C2 -0.824 -2.037 1.462
Br3 -0.986 -3.764 2.300
C4 0.552 -1.506 1.563
O5 0.707 -0.262 0.900
C6 0.873 -0.355 -0.394
C7 0.779 0.789 -1.205
O8 0.448 1.967 -0.655
C9 0.275 2.978 -1.514
F10 0.056 4.061 -0.849
F11 1.392 3.216 -2.264
F12 -0.719 2.731 -2.394
H13 -1.703 -0.436 0.513
H14 -2.856 -1.882 0.895
H15 0.831 -1.362 2.596
H16 1.241 -2.212 1.155
H17 1.077 -1.290 -0.838
H18 0.884 0.680 -2.270

Forces:
C1 2.151 -0.469 0.585
C2 -1.891 0.002 -0.161
Br3 0.053 0.488 -0.302
C4 0.092 0.566 0.046
O5 -0.294 -0.108 2.138
C6 -0.288 3.862 -3.420
C7 0.421 -4.665 1.231
O8 -0.284 1.267 0.530
C9 1.025 -0.316 -1.402
F10 -0.741 0.740 0.546
F11 -0.657 -0.462 0.281
F12 0.385 0.286 0.558
H13 -0.334 -0.005 -0.089
H14 -0.528 -0.107 -0.026
H15 -0.021 0.167 0.316
H16 0.584 -0.650 -0.369
H17 0.251 -0.859 -0.408
H18 0.080 0.263 -0.052

Bond to hydrogen, length, relaxed length, force on H away from its neighbour:
C1–H13 1.082 1.081 -0.032
C1–H14 1.063 1.079 0.522
C4–H15 1.080 1.089 0.319
C4–H16 1.068 1.094 0.948
C6–H17 1.055 1.082 0.982
C7–H18 1.076 1.076 0.033